Conformers, computed (isolated molecules, atoms numbered as in the SMILES, hydrogens last, machine-learned potential, ±0.1 kcal/mol)

CC(=O)Oc1c[nH]c(CN)n1

conformer  shape                                                                      ΔE (kcal/mol)
1          C1-C2-O4-C5 -178°; C2-O4-C5-C6 1°; N7-C8-C9-N10 26°; C8-C9-N10-H19 77°     0.00
2          C1-C2-O4-C5 174°; C2-O4-C5-C6 99°; N7-C8-C9-N10 -24°; C8-C9-N10-H19 164°   1.43
3          C1-C2-O4-C5 -179°; C2-O4-C5-C6 1°; N7-C8-C9-N10 -175°; C8-C9-N10-H19 -57°  2.12
4          C1-C2-O4-C5 -7°; C2-O4-C5-C6 119°; N7-C8-C9-N10 25°; C8-C9-N10-H19 79°     3.70

CC(=O)Oc1c[nH]c(Cc2ccccc2)n1

conformer  shape                                                                     ΔE (kcal/mol)
1          C1-C2-O4-C5 180°; C2-O4-C5-C6 -1°; N7-C8-C9-C10 -20°; C8-C9-C10-C11 93°   0.00
2          C1-C2-O4-C5 -180°; C2-O4-C5-C6 1°; N7-C8-C9-C10 19°; C8-C9-C10-C11 -99°   0.00
3          C1-C2-O4-C5 174°; C2-O4-C5-C6 101°; N7-C8-C9-C10 20°; C8-C9-C10-C11 -99°  1.57